**Computed conformers (isolated molecules, atoms numbered as in the SMILES, hydrogens last, machine-learned potential, ±0.4 kJ/mol)**

COC(=O)CCc1cccc(Br)c1

conformer,shape,energy above the lowest (kJ/mol)
1,C1-O2-C3-O4 -1°; O2-C3-C5-C6 149°; C3-C5-C6-C7 -69°; C5-C6-C7-C8 95°,0.00
2,C1-O2-C3-O4 1°; O2-C3-C5-C6 -147°; C3-C5-C6-C7 69°; C5-C6-C7-C8 84°,0.28
3,C1-O2-C3-O4 1°; O2-C3-C5-C6 131°; C3-C5-C6-C7 -65°; C5-C6-C7-C8 -86°,0.55
4,C1-O2-C3-O4 0°; O2-C3-C5-C6 -179°; C3-C5-C6-C7 -180°; C5-C6-C7-C8 89°,2.73
5,C1-O2-C3-O4 2°; O2-C3-C5-C6 50°; C3-C5-C6-C7 58°; C5-C6-C7-C8 79°,3.15

COC(=O)CCc1cccc(C(F)(F)F)c1

conformer,shape,energy above the lowest (kJ/mol)
1,C1-O2-C3-O4 0°; O2-C3-C5-C6 152°; C3-C5-C6-C7 -68°; C5-C6-C7-C8 96°; C10-C11-C12-F13 92°,0.00
2,C1-O2-C3-O4 0°; O2-C3-C5-C6 -159°; C3-C5-C6-C7 71°; C5-C6-C7-C8 -93°; C10-C11-C12-F13 28°,0.05
3,C1-O2-C3-O4 -1°; O2-C3-C5-C6 149°; C3-C5-C6-C7 -69°; C5-C6-C7-C8 95°; C10-C11-C12-F13 -31°,0.08
4,C1-O2-C3-O4 -1°; O2-C3-C5-C6 153°; C3-C5-C6-C7 -70°; C5-C6-C7-C8 -82°; C10-C11-C12-F13 -146°,0.51
5,C1-O2-C3-O4 0°; O2-C3-C5-C6 -142°; C3-C5-C6-C7 66°; C5-C6-C7-C8 86°; C10-C11-C12-F13 144°,0.53

COC(=O)CCc1cccc(CN)c1

conformer,shape,energy above the lowest (kJ/mol)
1,C1-O2-C3-O4 0°; O2-C3-C5-C6 -154°; C3-C5-C6-C7 68°; C5-C6-C7-C8 81°; C10-C11-C12-N13 -101°,0.00
2,C1-O2-C3-O4 0°; O2-C3-C5-C6 147°; C3-C5-C6-C7 -66°; C5-C6-C7-C8 -82°; C10-C11-C12-N13 106°,0.05
3,C1-O2-C3-O4 0°; O2-C3-C5-C6 145°; C3-C5-C6-C7 -69°; C5-C6-C7-C8 93°; C10-C11-C12-N13 138°,1.52
4,C1-O2-C3-O4 -1°; O2-C3-C5-C6 144°; C3-C5-C6-C7 -68°; C5-C6-C7-C8 96°; C10-C11-C12-N13 -88°,1.62
5,C1-O2-C3-O4 0°; O2-C3-C5-C6 143°; C3-C5-C6-C7 -68°; C5-C6-C7-C8 95°; C10-C11-C12-N13 -49°,2.24

COC(=O)CCc1cccc(Cl)c1

conformer,shape,energy above the lowest (kJ/mol)
1,C1-O2-C3-O4 -1°; O2-C3-C5-C6 149°; C3-C5-C6-C7 -69°; C5-C6-C7-C8 95°,0.00
2,C1-O2-C3-O4 0°; O2-C3-C5-C6 -143°; C3-C5-C6-C7 67°; C5-C6-C7-C8 -94°,0.13
3,C1-O2-C3-O4 1°; O2-C3-C5-C6 -148°; C3-C5-C6-C7 69°; C5-C6-C7-C8 84°,0.26
4,C1-O2-C3-O4 0°; O2-C3-C5-C6 136°; C3-C5-C6-C7 -67°; C5-C6-C7-C8 -86°,0.50
5,C1-O2-C3-O4 0°; O2-C3-C5-C6 180°; C3-C5-C6-C7 179°; C5-C6-C7-C8 -91°,2.65

COC(=O)CCc1cccc([N+](=O)[O-])c1

conformer,shape,energy above the lowest (kJ/mol)
1,C1-O2-C3-O4 -1°; O2-C3-C5-C6 153°; C3-C5-C6-C7 -69°; C5-C6-C7-C8 95°; C10-C11-N12-O13 -179°,0.00
2,C1-O2-C3-O4 1°; O2-C3-C5-C6 -156°; C3-C5-C6-C7 70°; C5-C6-C7-C8 83°; C10-C11-N12-O13 178°,2.05
3,C1-O2-C3-O4 0°; O2-C3-C5-C6 150°; C3-C5-C6-C7 -68°; C5-C6-C7-C8 -81°; C10-C11-N12-O13 3°,2.15
4,C1-O2-C3-O4 0°; O2-C3-C5-C6 178°; C3-C5-C6-C7 179°; C5-C6-C7-C8 -90°; C10-C11-N12-O13 177°,4.13
5,C1-O2-C3-O4 -1°; O2-C3-C5-C6 -53°; C3-C5-C6-C7 -59°; C5-C6-C7-C8 97°; C10-C11-N12-O13 -180°,5.66

COC(=O)c1cccc(CCC(N)=O)c1

conformer,shape,energy above the lowest (kJ/mol)
1,C1-O2-C3-O4 0°; O2-C3-C5-C6 1°; C8-C9-C10-C11 93°; C9-C10-C11-C12 -67°; C10-C11-C12-N13 137°,0.00
2,C1-O2-C3-O4 -1°; O2-C3-C5-C6 0°; C8-C9-C10-C11 94°; C9-C10-C11-C12 -65°; C10-C11-C12-N13 133°,0.05
3,C1-O2-C3-O4 1°; O2-C3-C5-C6 -179°; C8-C9-C10-C11 91°; C9-C10-C11-C12 -67°; C10-C11-C12-N13 138°,0.89